Geometry (computed, gas phase, Å, at the energy minimum)

38
C12H20N3O2P
H -0.56 -1.34 -0.75
N -1.79 1.88 3.02
H 0.22 1.87 -3.36
C -0.58 -0.07 2.02
P 1.85 -1.29 -0.92
H 1.04 -2.24 1.68
H 2.37 -2.92 -2.64
C 1.55 -2.79 -1.94
H -1.36 -0.29 -4.85
H -1.13 2.79 5.77
H 1.67 0.98 -1.73
H -0.15 -3.18 0.77
H -2.02 0.81 -3.63
C -0.98 -1.55 1.98
H 0.98 0.74 0.76
H 0.18 0.07 2.79
H 0.61 -2.72 -2.48
O 0.31 -0.12 -2.83
H 0.88 0.78 -4.59
C -1.74 0.84 2.29
C -1.26 0.70 -4.40
C 0.24 -1.17 -0.03
C 0.11 0.87 -3.82
H -1.06 -1.99 2.98
O 0.48 2.51 2.98
C 0.05 0.21 0.63
H -0.60 0.84 0.01
N 0.84 3.19 5.02
H 2.38 -0.08 -2.94
C 0.10 -2.18 1.12
C -0.46 2.76 4.94
N 1.43 3.07 3.92
H -1.44 1.45 -5.17
H -1.95 -1.66 1.49
C 1.57 0.00 -2.20
H 1.53 -3.67 -1.29
C -0.65 2.34 3.66
H -2.67 0.58 1.78

Structure: CCOC[P@](C)[C@H]1CC[C@H](/C=N\c2cnno2)C1

29
C11H15O2P
H 0.10 1.12 -2.54
O 0.91 0.01 2.93
C -2.01 2.38 0.50
H -2.06 3.41 0.81
C -0.70 0.37 0.11
C 0.64 -1.51 1.08
C 2.83 -1.23 -1.41
C 0.54 -1.05 2.51
H -4.11 2.24 0.08
C -3.16 1.72 0.09
H 1.40 0.37 0.42
P 1.03 -0.93 -1.61
H -3.98 -0.13 -0.63
C -0.79 1.71 0.51
C 1.11 0.70 -2.45
C -3.09 0.39 -0.31
H -1.82 -1.31 -0.62
H 1.74 1.41 -1.91
H 1.50 0.56 -3.46
H 0.01 -1.63 4.20
H 1.57 -2.08 1.01
H 3.01 -2.13 -0.83
C 0.63 -0.34 0.11
O 0.01 -2.00 3.31
H -0.17 -2.21 0.88
C -1.87 -0.28 -0.30
H 3.33 -0.39 -0.91
H 0.11 2.22 0.84
H 3.28 -1.37 -2.39

Structure: CP(C)[C@H](CC(=O)O)c1ccccc1

36
C14H19NOSi
H -4.68 1.71 3.30
H 1.51 -1.35 1.99
C 2.26 -0.62 1.70
C -1.61 -0.16 0.71
C 0.86 -0.09 -0.92
O 0.80 2.24 -0.55
C 2.98 -2.28 -0.78
C -1.00 1.06 0.43
H -1.09 3.18 0.71
H 4.74 0.46 -0.09
Si 2.50 -0.58 -0.15
H 0.81 -1.65 -2.33
H -1.19 -1.08 0.33
C -3.33 0.96 1.98
H 2.22 -3.02 -0.53
N -4.52 0.92 2.70
H -2.35 -0.86 -4.13
H -1.44 0.49 -2.32
C -2.77 -0.21 1.48
H -3.23 -1.16 1.69
C 0.24 1.16 -0.38
C -2.72 2.19 1.70
H -4.73 0.05 3.15
H 3.12 -2.28 -1.86
H -3.16 3.11 2.08
H 3.92 -2.59 -0.32
H 1.94 0.36 2.07
H -0.93 -2.04 -3.98
C 3.80 0.67 -0.60
C -0.93 -0.41 -2.64
H 3.19 -0.88 2.21
H 3.99 0.66 -1.68
C 0.31 -0.76 -1.95
C -1.43 -1.14 -3.64
H 3.47 1.67 -0.33
C -1.57 2.23 0.93

Structure: C=C/C=C(\C(=O)c1ccc(N)cc1)[Si](C)(C)C

24
C9H9BrO4S
H 2.52 1.43 1.70
C 1.53 0.72 -1.47
C -0.61 -0.12 -2.35
H 0.05 -1.08 4.35
C 0.23 0.30 -1.20
C 1.90 1.10 0.88
H -2.49 -0.45 -3.93
H -3.72 -0.80 -2.66
H 1.47 -1.16 3.27
C 2.36 1.12 -0.43
H -1.26 -0.02 0.33
O -1.42 0.76 2.76
C -2.70 -0.93 -2.99
O -0.24 -0.15 -3.49
Br -2.44 -2.83 -3.27
S 0.01 0.63 2.80
C 0.39 -1.01 3.32
O 0.81 1.54 3.57
O -1.87 -0.46 -1.97
C -0.25 0.28 0.11
H 3.37 1.45 -0.64
H -0.14 -1.72 2.69
H 1.87 0.72 -2.49
C 0.60 0.67 1.13

Structure: CS(=O)(=O)c1cccc(C(=O)OCBr)c1